Calculated positions (Å), displacements from the relaxed shape (Å), forces (meV/Å, ±9) and work on the way back, half of force times distance (meV), distorted molecules. Atoms in the order of the SMILES, hydrogens last

ClCN1CCN=N1:

Cl1: at (0.058, 2.743, -0.262); moved by (0.006, 0.009, -0.060); force (424, -13, 14); work (-1)
C2: at (1.284, 1.366, -0.302); moved by (0.055, 0.019, 0.005); force (-3703, -1189, -301); work (114)
N3: at (0.624, 0.134, 0.045); moved by (-0.051, 0.035, -0.006); force (-228, -676, -792); work (4)
C4: at (-0.622, -0.393, -0.654); moved by (-0.105, 0.019, -0.036); force (3666, -2933, -135); work (218)
C5: at (-1.026, -1.397, 0.442); moved by (-0.032, 0.000, 0.005); force (222, 261, -422); work (5)
N6: at (-0.472, -0.810, 1.713); moved by (-0.083, 0.073, 0.022); force (254, -845, -1362); work (56)
N7: at (0.460, -0.075, 1.364); moved by (-0.047, -0.007, -0.065); force (788, 1494, 1767); work (81)
H8: at (1.544, 1.266, -1.306); moved by (-0.016, -0.065, 0.032); force (744, 240, -1482); work (37)
H9: at (2.040, 1.609, 0.346); moved by (0.002, 0.020, -0.025); force (1637, 370, 1459); work (13)
H10: at (-1.258, 0.393, -0.765); moved by (-0.022, -0.001, 0.020); force (-2046, 2039, -558); work (-16)
H11: at (-0.325, -0.912, -1.643); moved by (-0.068, -0.034, -0.079); force (-602, 1044, 1616); work (61)
H12: at (-2.086, -1.447, 0.547); moved by (-0.015, 0.008, -0.004); force (-631, -482, -12); work (-3)
H13: at (-0.543, -2.390, 0.282); moved by (0.055, 0.011, 0.000); force (-524, 691, 208); work (11)

Sum of the work: 580 meV. Energy above the relaxed shape: 575 meV

CC(=O)CCN(C)/C=C/CC(=O)O:

C1: at (2.589, -2.897, -0.808); moved by (0.000, 0.000, 0.000); force (5, 4, 13); work (0)
C2: at (1.698, -2.463, 0.324); moved by (0.000, 0.000, 0.000); force (-3, -38, 11); work (0)
O3: at (1.072, -3.261, 0.988); moved by (0.000, 0.000, 0.000); force (10, 27, -17); work (0)
C4: at (1.635, -0.973, 0.595); moved by (0.000, 0.000, 0.000); force (-19, 2, 1); work (0)
C5: at (0.416, -0.596, 1.418); moved by (0.000, 0.000, 0.000); force (1, -16, 20); work (0)
N6: at (-0.801, -0.761, 0.646); moved by (0.000, 0.000, 0.000); force (18, 7, 9); work (0)
C7: at (-1.853, -1.532, 1.280); moved by (0.000, 0.000, 0.000); force (-6, -5, 15); work (0)
C8: at (-1.195, 0.285, -0.161); moved by (0.000, 0.000, 0.000); force (-30, -72, 12); work (0)
C9: at (-0.503, 1.395, -0.465); moved by (0.000, 0.000, 0.000); force (-220, -21, -90); work (0)
C10: at (-1.040, 2.413, -1.416); moved by (0.000, 0.000, 0.000); force (-3081, -784, -886); work (0)
C11: at (-1.034, 3.809, -0.848); moved by (0.000, 0.000, 0.000); force (-253, 13, -85); work (0)
O12: at (-0.464, 4.170, 0.147); moved by (0.000, 0.000, 0.000); force (24, -53, -5); work (0)
O13: at (-1.739, 4.659, -1.627); moved by (0.000, 0.000, 0.000); force (22, -8, 2); work (0)
H14: at (2.718, -3.974, -0.795); moved by (0.000, 0.000, 0.000); force (-4, -4, 1); work (0)
H15: at (3.556, -2.397, -0.747); moved by (0.000, 0.000, 0.000); force (4, 2, -3); work (0)
H16: at (2.131, -2.595, -1.751); moved by (0.000, 0.000, 0.000); force (-5, 4, -6); work (0)
H17: at (1.646, -0.437, -0.355); moved by (0.000, 0.000, 0.000); force (-1, 4, -12); work (0)
H18: at (2.557, -0.699, 1.117); moved by (0.000, 0.000, 0.000); force (11, 2, 3); work (0)
H19: at (0.360, -1.256, 2.281); moved by (0.000, 0.000, 0.000); force (-4, 7, -10); work (0)
H20: at (0.503, 0.432, 1.784); moved by (0.000, 0.000, 0.000); force (-1, 3, 1); work (0)
H21: at (-1.457, -2.503, 1.568); moved by (0.000, 0.000, 0.000); force (3, 2, -3); work (0)
H22: at (-2.664, -1.685, 0.570); moved by (0.000, 0.000, 0.000); force (1, 4, -1); work (0)
H23: at (-2.260, -1.034, 2.168); moved by (0.000, 0.000, 0.000); force (6, -3, -13); work (0)
H24: at (-2.172, 0.135, -0.611); moved by (0.000, 0.000, 0.000); force (27, 30, 6); work (0)
H25: at (0.464, 1.597, -0.027); moved by (0.000, 0.000, 0.000); force (10, 38, -18); work (0)
H26: at (-2.261, 2.126, -1.789); moved by (-0.204, -0.049, -0.063); force (3670, 886, 1101); work (431)
H27: at (-0.451, 2.470, -2.338); moved by (0.000, 0.000, 0.000); force (-199, -57, -58); work (0)
H28: at (-1.659, 5.528, -1.215); moved by (0.000, 0.000, 0.000); force (12, 27, 9); work (0)

Sum of the work: 431 meV. Energy above the relaxed shape: 527 meV